# Reaction energies, computed (isolated molecules, 298.15 K, from a machine-learned potential, ±2 kJ/mol)

reaction: reaction enthalpy (kJ/mol); Gibbs energy of reaction (kJ/mol)
- ethane, CC + COc1nccnn1 -> CCOc1nccnn1 + methane, C: -24.5; -21.6
- acetylacetylene, C#CC(C)=O + propene, C=CC -> C#CC(=O)CC=C + methane, C: -6.0; 1.9